# Reaction thermochemistry (computed, isolated molecules, 298.15 K, ±2 kJ/mol)

reaction: ΔH (kJ/mol), Gibbs energy of reaction (kJ/mol)
O=C(O)C(O)Cl + methanol (CO) -> COC(=O)C(O)Cl + water (O): -25, -20
O=C(O)C(O)Cl + chlorine (ClCl) -> O=C(O)C(O)(Cl)Cl + hydrogen chloride (Cl): -98, -96
O=[N+]([O-])C(O)Cl + water (O) -> O=[N+]([O-])C(O)O + hydrogen chloride (Cl): -16, -15
O=[N+]([O-])C(O)Cl + 3 hydrogen ([H][H]) -> NC(O)Cl + 2 water (O): -476, -462
OB(O)C(O)Cl + chlorine (ClCl) -> OB(O)C(O)(Cl)Cl + hydrogen chloride (Cl): -120, -117
OB(O)C(O)Cl -> O=C(Cl)B(O)O + hydrogen ([H][H]): 50, 14
OC(Cl)C(F)(F)F -> O=C(Cl)C(F)(F)F + hydrogen ([H][H]): 84, 46
OC(Cl)C(F)(F)F + chlorine (ClCl) -> OC(Cl)(Cl)C(F)(F)F + hydrogen chloride (Cl): -102, -99